# Interaction energies, computed (isolated molecules, molecules kept rigid in the shapes that they have in contact, zero with the same shapes far apart, ±0.004 eV)

## OC[C@@H](O)CBr and ethanol (CCO), Br···H

distance (Å)	interaction energy (eV)
2.30	-0.249
2.50	-0.369
2.70	-0.399
2.90	-0.379
3.10	-0.336
3.40	-0.259
3.70	-0.190
4.20	-0.107
4.70	-0.059
5.70	-0.019
6.70	-0.007
8.70	-0.001

## CC(=O)[C@@H]1CO1 and pyrrole (c1cc[nH]c1), C···N

distance (Å)	interaction energy (eV)
2.79	-0.167
2.99	-0.309
3.19	-0.340
3.39	-0.322
3.59	-0.286
3.89	-0.225
4.19	-0.173
4.69	-0.111
5.19	-0.072
6.19	-0.034
7.19	-0.019
9.19	-0.007

## pyridine (c1ccncc1) and bromomethane (CBr), C···Br

distance (Å)	interaction energy (eV)
3.60	-0.073
3.80	-0.148
4.00	-0.165
4.20	-0.155
4.40	-0.136
4.70	-0.105
5.00	-0.079
5.50	-0.049
6.00	-0.032
7.00	-0.015
8.00	-0.008
10.00	-0.003